Conformers (calculated, isolated molecules, atoms numbered as in the SMILES, hydrogens last, machine-learned potential, ±0.4 kJ/mol)

**c1ccc(/N=N/[C@@H]2[C@@H]3CCCC[C@H]3C[C@H]3OCC[C@H]23)cc1**

conformer	shape	relative energy (kJ/mol)
1	C3-C4-N5-N6 -3°; N5-N6-C7-C8 -125°; N6 on C7 axial; C9 on C8 equatorial; C12 on C13 equatorial; O16 on C15 equatorial; C18 on C19 equatorial; C7 on C8 equatorial; C14 on C13 equatorial	0.0
2	C3-C4-N5-N6 12°; N5-N6-C7-C8 -119°; N6 on C7 axial; C9 on C8 equatorial; C12 on C13 equatorial; O16 on C15 equatorial; C18 on C19 equatorial; C7 on C8 equatorial; C14 on C13 equatorial	0.2
3	C3-C4-N5-N6 1°; N5-N6-C7-C8 109°; N6 on C7 axial; C9 on C8 equatorial; C12 on C13 equatorial; O16 on C15 equatorial; C18 on C19 equatorial; C7 on C8 equatorial; C14 on C13 equatorial	17.3
4	C3-C4-N5-N6 -8°; N5-N6-C7-C8 109°; N6 on C7 axial; C9 on C8 equatorial; C12 on C13 equatorial; O16 on C15 equatorial; C18 on C19 equatorial; C7 on C8 equatorial; C14 on C13 equatorial	17.5
5	C3-C4-N5-N6 -4°; N5-N6-C7-C8 -133°	28.3

**c1ccc(/N=N/[C@@H]2[C@@H]3CCCCC[C@H]3[C@@H]3CCCC[C@H]32)cc1**

conformer	shape	relative energy (kJ/mol)
1	C3-C4-N5-N6 -13°; N5-N6-C7-C8 -126°; C14 on C15 equatorial; C7 on C20 equatorial	0.0
2	C3-C4-N5-N6 -176°; N5-N6-C7-C8 -123°; C14 on C15 equatorial; C7 on C20 equatorial	0.0
3	C3-C4-N5-N6 178°; N5-N6-C7-C8 117°; C14 on C15 equatorial; C7 on C20 equatorial	5.7
4	C3-C4-N5-N6 -164°; N5-N6-C7-C8 122°; C14 on C15 equatorial; C7 on C20 equatorial	5.9

**c1ccc(/N=N/[C@H]2[C@@H]3CCCCC[C@H]3[C@@H]3CCCC[C@@H]32)cc1**

conformer	shape	relative energy (kJ/mol)
1	C3-C4-N5-N6 -177°; N5-N6-C7-C8 124°; C14 on C15 equatorial; C7 on C20 axial	0.0
2	C3-C4-N5-N6 -168°; N5-N6-C7-C8 -101°; C14 on C15 equatorial; C7 on C20 axial	10.7
3	C3-C4-N5-N6 -8°; N5-N6-C7-C8 109°; C14 on C15 axial; C7 on C20 equatorial	10.8
4	C3-C4-N5-N6 0°; N5-N6-C7-C8 122°	12.2